**Geometry, computed (gas phase, Å, at the energy minimum)**

CC(C)CNC(=O)COS(=O)(=O)O, C6H13NO5S

26
C6H13NO5S
C -1.9404 -0.0427 -0.2071
C -1.4034 -0.1697 -1.6263
C -2.2785 -1.0924 -2.4645
C 0.0288 -0.6964 -1.6388
N 0.9612 0.1839 -0.9519
C 1.3920 -0.0397 0.2961
O 1.1144 -1.0525 0.9326
C 2.2920 1.0591 0.8497
O 2.5955 0.8879 2.2245
S 1.3793 0.9629 3.2573
O 1.8879 1.4995 4.4544
O 0.2933 1.5714 2.5671
O 1.1015 -0.5384 3.4965
H -1.3348 0.6221 0.4079
H -2.9572 0.3481 -0.2191
H -1.9586 -1.0196 0.2784
H -1.3988 0.8218 -2.0923
H -3.3020 -0.7231 -2.5014
H -1.9114 -1.1761 -3.4877
H -2.3013 -2.0933 -2.0301
H 0.0786 -1.6607 -1.1361
H 0.3755 -0.8273 -2.6642
H 1.1645 1.0772 -1.3664
H 3.2543 1.0208 0.3432
H 1.8284 2.0306 0.6831
H 1.0393 -0.9533 2.5952

Rotational constants (GHz): 1.650, 0.358, 0.333

CC(C)CNC(=O)Cc1ccc(N)cc1, C12H18N2O

33
C12H18N2O
C 2.6536 0.6299 -0.3153
C 2.0858 2.0292 -0.5089
C 3.1379 3.0910 -0.2214
C 0.8717 2.2625 0.3870
N -0.2235 1.3541 0.1201
C -1.1072 1.5912 -0.8768
O -1.0892 2.6074 -1.5526
C -2.1739 0.5221 -1.0979
C -1.9452 -0.7920 -0.4085
C -1.1274 -1.7682 -0.9802
C -0.8648 -2.9647 -0.3285
C -1.4196 -3.2235 0.9272
N -1.1103 -4.3992 1.6134
C -2.2395 -2.2546 1.5068
C -2.4948 -1.0605 0.8444
H 2.9863 0.4925 0.7165
H 3.5122 0.4648 -0.9657
H 1.9135 -0.1392 -0.5385
H 1.7453 2.1377 -1.5415
H 2.7416 4.0935 -0.3809
H 3.4790 3.0226 0.8139
H 4.0071 2.9641 -0.8659
H 0.4989 3.2753 0.2414
H 1.1596 2.1483 1.4344
H -0.2527 0.4577 0.5726
H -3.1167 0.9663 -0.7754
H -2.2442 0.3933 -2.1774
H -0.6885 -1.5894 -1.9540
H -0.2253 -3.7047 -0.7921
H -1.7991 -4.6745 2.2936
H -0.8551 -5.1707 1.0201
H -2.6796 -2.4386 2.4786
H -3.1361 -0.3236 1.3115

Rotational constants (GHz): 0.961, 0.316, 0.266

CCC(=O)NCBr, C4H8BrNO

15
C4H8BrNO
C -0.0260 -2.3208 0.7514
C 0.6190 -0.9559 0.5960
C -0.2856 0.0267 -0.1117
O -1.2842 -0.2915 -0.7192
N 0.1101 1.3451 -0.0090
C -0.4885 2.3338 -0.8157
Br 0.3848 2.5156 -2.5829
H -0.9253 -2.2561 1.3601
H 0.6645 -3.0150 1.2255
H -0.3138 -2.7183 -0.2181
H 0.9067 -0.5395 1.5632
H 1.5351 -1.0278 0.0037
H 1.0255 1.5305 0.3627
H -0.4116 3.3171 -0.3717
H -1.5107 2.0560 -1.0340

Rotational constants (GHz): 4.959, 0.658, 0.653

CCC(=O)NCC(=O)O, C5H9NO3

18
C5H9NO3
C -2.8881 0.9544 0.9750
C -1.8575 0.6928 -0.1099
C -0.4679 0.5076 0.4622
O -0.1046 1.0102 1.5123
N 0.3754 -0.2428 -0.2904
C 1.7473 -0.4052 0.0975
C 2.4757 -1.1655 -0.9740
O 1.9800 -1.5690 -1.9938
O 3.7657 -1.3447 -0.6561
H -3.8591 1.1720 0.5348
H -2.9927 0.0891 1.6272
H -2.5816 1.7965 1.5895
H -1.8057 1.5422 -0.7949
H -2.1266 -0.1781 -0.7096
H 0.0931 -0.6355 -1.1720
H 2.2387 0.5576 0.2472
H 1.8411 -0.9469 1.0400
H 4.1670 -1.8346 -1.3850

Rotational constants (GHz): 4.934, 0.681, 0.609